# Computed bonds broken and formed (isolated molecules, 298.15 K, bond dissociation enthalpies in kJ/mol, ±2 kJ/mol)

CN(CC(F)(F)F)C(=O)Cc1ccncc1 + ClCl -> CN(CC(F)(F)F)C(=O)CCl + Clc1ccncc1: ΔH -71 kJ/mol
  broken: C-C in CN(CC(F)(F)F)C(=O)Cc1ccncc1 415, Cl-Cl in ClCl 242
  formed: C-Cl in CN(CC(F)(F)F)C(=O)CCl 326, C-Cl in Clc1ccncc1 402

COCC1CNC1=O + ClCl -> Cl + COCC1C(=O)NC1Cl: ΔH -133 kJ/mol
  broken: H-C in COCC1CNC1=O 413, Cl-Cl in ClCl 242
  formed: H-Cl in Cl 431, C-Cl in COCC1C(=O)NC1Cl 357

C[SiH2]CC#N + F -> C[SiH2]F + CC#N: ΔH -134 kJ/mol
  broken: Si-C in C[SiH2]CC#N 351, F-H in F 570
  formed: Si-F in C[SiH2]F 652, C-H in CC#N 403